## Computed acidities (isolated molecules, 298.15 K, from a machine-learned potential, ±0.5 kcal/mol)

### C#Cc1coc(C#C)n1

ion formed: atom | deprotonation enthalpy (kcal/mol)
- [C-]#Cc1nc(C#C)co1: C | 358.7
- [C-]#Cc1coc(C#C)n1: C | 366.9

### CC(=O)c1ccccc1Br

- [CH2-]C(=O)c1ccccc1Br: C | 359.1